Geometry, computed (isolated molecules, Å, at the energy minimum):

48
C17H26Cl2N2O
C -0.242 2.866 -2.417
C 0.246 -2.786 -0.880
H 0.548 0.437 2.557
C 2.476 -3.110 -0.626
Cl 0.113 4.486 -3.033
H -2.365 2.747 -2.611
H 1.850 2.634 -1.833
C -0.944 0.179 1.019
H 2.341 -3.331 1.454
C -0.637 1.412 0.124
C 1.492 -2.896 -1.556
H -1.409 -2.647 1.264
C 0.504 -2.930 0.462
H -2.554 1.168 3.658
C -2.156 0.353 1.933
N 3.858 -3.337 -0.725
H -0.419 -3.724 2.219
N 1.856 -3.132 0.598
H -2.956 0.890 1.419
H -0.759 -1.508 3.336
C 0.364 1.735 -3.179
C -0.521 2.702 0.937
C 0.683 1.177 -0.633
H 0.173 2.573 1.766
C 0.906 2.108 -1.816
H 4.078 -3.796 -1.598
C 0.005 -1.636 2.567
H -2.545 -0.635 2.198
H -2.732 1.575 -0.445
H -1.481 3.002 1.357
Cl 1.761 -2.763 -3.247
H -0.716 -2.609 -1.330
H -1.215 -0.617 0.317
H 1.099 -0.473 1.160
O -1.774 1.052 3.115
C -1.755 1.531 -0.927
C -0.397 -2.795 1.643
H -0.150 3.516 0.313
H 0.956 1.980 -4.047
H 0.922 -1.908 3.097
H -0.208 0.818 -3.249
H 1.516 1.303 0.059
C -1.617 2.762 -1.816
C 0.255 -0.321 1.831
H -1.801 3.659 -1.224
H -1.751 0.622 -1.538
H 4.384 -2.473 -0.691
H 0.717 0.140 -0.982
SMILES: C[C@@]1([C@H](CO)CCCc2cc(Cl)c(N)[nH]2)CC[C@]2(Cl)C[C@@H]2C1

40
C12H21F3N4
H -0.284 3.204 1.116
H -1.232 -0.434 -2.812
C 0.209 0.616 0.192
H 1.509 1.141 1.798
H -0.705 -2.175 0.375
H -3.150 3.631 1.407
C -1.224 2.975 1.597
C 1.371 0.265 1.161
C 0.186 -0.148 -1.178
C -1.097 0.549 0.938
C 0.780 -1.581 -1.092
H -1.695 0.817 -1.654
H 0.332 -0.776 2.556
H 0.413 -3.419 -0.140
H 2.091 -3.307 -2.864
H 0.982 -2.924 2.115
C -1.233 -0.162 -1.760
H 1.875 -1.487 -1.051
C 1.049 0.694 -2.125
H 0.360 1.665 -0.067
H -2.613 1.391 2.095
F 2.295 0.872 -1.665
H 0.522 -1.800 -3.106
N 1.191 -0.878 2.032
C -1.624 3.816 2.752
C 1.232 -2.170 1.369
N -2.226 4.049 1.436
F 1.179 0.148 -3.351
H 2.300 0.129 0.607
C -1.688 1.578 1.557
N 1.234 -3.520 -2.362
H -1.843 -0.893 -1.237
H 2.267 -2.358 1.069
H 0.733 -4.221 -2.886
H -0.962 4.599 3.091
H -1.579 -0.415 1.026
F 0.533 1.914 -2.322
C 0.344 -2.369 0.143
H -2.227 3.348 3.519
N 0.395 -2.362 -2.277
SMILES: C[C@@]1(C(F)(F)F)[C@@H](/C=C\[C@@H]2CN2)CNCC[C@H]1NN